**Effects of one substituent (computed, isolated molecules, 298.15 K, from a machine-learned potential, ±0.5 kcal/mol)**

Bond dissociation enthalpy

substituent,molecule,product,bond dissociation enthalpy (kcal/mol)
hydroxymethyl,OCCCc1cccc(S)c1,OCCCc1cc[c]c(S)c1 + [H],113.0
cyclopropyl,Sc1cccc(CCC2CC2)c1,Sc1[c]ccc(CCC2CC2)c1 + [H],113.1
vinyl,C=CCCc1cccc(S)c1,C=CCCc1cc[c]c(S)c1 + [H],113.1
ethyl,CCCCc1cccc(S)c1,CCCCc1cc[c]c(S)c1 + [H],113.1
tert-butyl,CC(C)(C)CCc1cccc(S)c1,CC(C)(C)CCc1cc[c]c(S)c1 + [H],113.1
methoxy,COCCc1cccc(S)c1,COCCc1cc[c]c(S)c1 + [H],113.1
dimethylamino,CN(C)CCc1cccc(S)c1,CN(C)CCc1cc[c]c(S)c1 + [H],113.1
H,CCc1cccc(S)c1,CCc1cc[c]c(S)c1 + [H],113.1
isopropyl,CC(C)CCc1cccc(S)c1,CC(C)CCc1cc[c]c(S)c1 + [H],113.1
acetamido,CC(=O)NCCc1cccc(S)c1,CC(=O)NCCc1cc[c]c(S)c1 + [H],113.1
methyl,CCCc1cccc(S)c1,CCCc1cc[c]c(S)c1 + [H],113.1
ethynyl,C#CCCc1cccc(S)c1,C#CCCc1cc[c]c(S)c1 + [H],113.1
benzyl,Sc1cccc(CCCc2ccccc2)c1,Sc1[c]ccc(CCCc2ccccc2)c1 + [H],113.1
amino,NCCc1cccc(S)c1,NCCc1cc[c]c(S)c1 + [H],113.2
fluoro,FCCc1cccc(S)c1,FCCc1cc[c]c(S)c1 + [H],113.2
bromo,Sc1cccc(CCBr)c1,Sc1[c]ccc(CCBr)c1 + [H],113.2
chloro,Sc1cccc(CCCl)c1,Sc1[c]ccc(CCCl)c1 + [H],113.2
hydroxy,OCCc1cccc(S)c1,OCCc1cc[c]c(S)c1 + [H],113.2
trifluoromethyl,FC(F)(F)CCc1cccc(S)c1,FC(F)(F)CCc1cc[c]c(S)c1 + [H],113.2
methylthio,CSCCc1cccc(S)c1,CSCCc1cc[c]c(S)c1 + [H],113.2
acetoxy,CC(=O)OCCc1cccc(S)c1,CC(=O)OCCc1cc[c]c(S)c1 + [H],113.2
mercapto,SCCc1cccc(S)c1,SCCc1cc[c]c(S)c1 + [H],113.2
phenyl,Sc1cccc(CCc2ccccc2)c1,Sc1[c]ccc(CCc2ccccc2)c1 + [H],113.3
nitro,O=[N+]([O-])CCc1cccc(S)c1,O=[N+]([O-])CCc1cc[c]c(S)c1 + [H],113.3
carboxy,O=C(O)CCc1cccc(S)c1,O=C(O)CCc1cc[c]c(S)c1 + [H],113.3
formyl,O=CCCc1cccc(S)c1,O=CCCc1cc[c]c(S)c1 + [H],113.3
cyano,N#CCCc1cccc(S)c1,N#CCCc1cc[c]c(S)c1 + [H],113.3
carbamoyl,NC(=O)CCc1cccc(S)c1,NC(=O)CCc1cc[c]c(S)c1 + [H],113.4
methylsulfonyl,CS(=O)(=O)CCc1cccc(S)c1,CS(=O)(=O)CCc1cc[c]c(S)c1 + [H],113.5
aminomethyl,NCCCc1cccc(S)c1,NCCCc1cc[c]c(S)c1 + [H],113.5
acetyl,CC(=O)CCc1cccc(S)c1,CC(=O)CCc1cc[c]c(S)c1 + [H],113.5
methoxycarbonyl,COC(=O)CCc1cccc(S)c1,COC(=O)CCc1cc[c]c(S)c1 + [H],113.6

Deprotonation enthalpy

substituent,molecule,product,deprotonation enthalpy (kcal/mol)
nitro,O=[N+]([O-])C1CN(C2CC2)CCO1,O=[N+]([O-])[C-]1CN(C2CC2)CCO1,359.6
formyl,O=CC1CN(C2CC2)CCO1,O=C[C-]1CN(C2CC2)CCO1,362.9
acetyl,CC(=O)C1CN(C2CC2)CCO1,CC(=O)[C-]1CN(C2CC2)CCO1,366.2
carboxy,O=C(O)C1CN(C2CC2)CCO1,O=C(O)[C-]1CN(C2CC2)CCO1,368.4
methoxycarbonyl,COC(=O)C1CN(C2CC2)CCO1,COC(=O)[C-]1CN(C2CC2)CCO1,370.5
methylsulfonyl,CS(=O)(=O)C1CN(C2CC2)CCO1,CS(=O)(=O)[C-]1CN(C2CC2)CCO1,370.8
cyano,N#CC1CN(C2CC2)CCO1,N#C[C-]1CN(C2CC2)CCO1,372.4
carbamoyl,NC(=O)C1CN(C2CC2)CCO1,NC(=O)[C-]1CN(C2CC2)CCO1,375.3

substituent,molecule,product,deprotonation enthalpy (kcal/mol)
methylsulfonyl,CC(CC(=O)O)CS(C)(=O)=O,CC([CH-]C(=O)O)CS(C)(=O)=O,353.2
nitro,CC(CC(=O)O)C[N+](=O)[O-],CC([CH-]C(=O)O)C[N+](=O)[O-],354.6
acetamido,CC(=O)NCC(C)CC(=O)O,CC(=O)NCC(C)[CH-]C(=O)O,355.4
carbamoyl,CC(CC(N)=O)CC(=O)O,CC([CH-]C(=O)O)CC(N)=O,355.9
cyano,CC(CC#N)CC(=O)O,CC([CH-]C(=O)O)CC#N,356.5
bromo,CC(CBr)CC(=O)O,CC([CH-]C(=O)O)CBr,358.0
hydroxymethyl,CC(CCO)CC(=O)O,CC([CH-]C(=O)O)CCO,358.9
chloro,CC(CCl)CC(=O)O,CC([CH-]C(=O)O)CCl,359.4
trifluoromethyl,CC(CC(=O)O)CC(F)(F)F,CC([CH-]C(=O)O)CC(F)(F)F,359.6
formyl,CC(CC=O)CC(=O)O,CC([CH-]C(=O)O)CC=O,360.6
acetyl,CC(=O)CC(C)CC(=O)O,CC(=O)CC(C)[CH-]C(=O)O,361.3
fluoro,CC(CF)CC(=O)O,CC([CH-]C(=O)O)CF,361.6
aminomethyl,CC(CCN)CC(=O)O,CC([CH-]C(=O)O)CCN,361.7
mercapto,CC(CS)CC(=O)O,CC([CH-]C(=O)O)CS,361.7
acetoxy,CC(=O)OCC(C)CC(=O)O,CC(=O)OCC(C)[CH-]C(=O)O,362.1
carboxy,CC(CC(=O)O)CC(=O)O,CC([CH-]C(=O)O)CC(=O)O,362.2
methylthio,CSCC(C)CC(=O)O,CSCC(C)[CH-]C(=O)O,362.6
benzyl,CC(CCc1ccccc1)CC(=O)O,CC([CH-]C(=O)O)CCc1ccccc1,362.9
ethynyl,C#CCC(C)CC(=O)O,C#CCC(C)[CH-]C(=O)O,363.6
methoxycarbonyl,COC(=O)CC(C)CC(=O)O,COC(=O)CC(C)[CH-]C(=O)O,363.7
tert-butyl,CC(CC(=O)O)CC(C)(C)C,CC([CH-]C(=O)O)CC(C)(C)C,364.2
phenyl,CC(CC(=O)O)Cc1ccccc1,CC([CH-]C(=O)O)Cc1ccccc1,364.2
hydroxy,CC(CO)CC(=O)O,CC([CH-]C(=O)O)CO,364.5
methoxy,COCC(C)CC(=O)O,COCC(C)[CH-]C(=O)O,365.4
vinyl,C=CCC(C)CC(=O)O,C=CCC(C)[CH-]C(=O)O,366.2
amino,CC(CN)CC(=O)O,CC([CH-]C(=O)O)CN,366.3
isopropyl,CC(C)CC(C)CC(=O)O,CC(C)CC(C)[CH-]C(=O)O,366.6
ethyl,CCCC(C)CC(=O)O,CCCC(C)[CH-]C(=O)O,366.6
methyl,CCC(C)CC(=O)O,CCC(C)[CH-]C(=O)O,367.1
cyclopropyl,CC(CC(=O)O)CC1CC1,CC([CH-]C(=O)O)CC1CC1,367.1
dimethylamino,CC(CC(=O)O)CN(C)C,CC([CH-]C(=O)O)CN(C)C,368.2
H,CC(C)CC(=O)O,CC(C)[CH-]C(=O)O,368.8